# Proton affinities (calculated, isolated molecules, 298.15 K, ±0.5 kcal/mol)

## C1=CC(Oc2ccccc2)C=C1

ion formed,atom,proton affinity (kcal/mol)
C1=CC([OH+]c2ccccc2)C=C1,O,194.2

## CC(=O)C1C=CC=C1

ion formed,atom,proton affinity (kcal/mol)
CC(=[OH+])C1C=CC=C1,O,200.8

## CC(=O)CC1C=CC=C1

ion formed,atom,proton affinity (kcal/mol)
CC(=[OH+])CC1C=CC=C1,O,200.0

## CC(=O)NC1C=CC=C1

ion formed,atom,proton affinity (kcal/mol)
CC(=[OH+])NC1C=CC=C1,O,216.9